Calculated acidities (isolated molecules, 298.15 K, from a machine-learned potential, ±2 kJ/mol)

NC1CNCCO1

| ion formed | atom | deprotonation enthalpy (kJ/mol) |
| --- | --- | --- |
| [NH-]C1CNCCO1 | N | 1600 |
| NC1C[N-]CCO1 | N | 1610 |

CN(C)C(c1ccccc1)c1ccc(N)cc1

| ion formed | atom | deprotonation enthalpy (kJ/mol) |
| --- | --- | --- |
| CN(C)C(c1ccccc1)c1ccc([NH-])cc1 | N | 1520 |